## Enthalpies of isomers, calculated (gas phase, 298.15 K)

### C5H6FNO2 (±0.008 eV)

isomer	relative enthalpy (eV)
COC(=O)/N=C/C=C/F	0.000
COC(=O)/N=C/C=C\F	0.033
COC(=O)/N=C\C=C\F	0.088
COC(=O)/N=C\C=C/F	0.103

### C10H14F4O2 (±0.03 eV)

isomer	relative enthalpy (eV)
C[C@H]1C[C@H](C(F)F)C[C@H](C(F)F)[C@H]1C(=O)O	0.000
O=C(OCC(F)F)[C@H]1CCC[C@@H](C(F)F)C1	0.548
CC(=O)[C@H]1C[C@@](F)(C(F)(F)F)O[C@@H]1C(C)C	0.645

### C9H13NO3S (±0.01 eV)

isomer	relative enthalpy (eV)
CCO[C@H]1CSC[C@H]1C(=O)OCC#N	0.000
CCO[C@H]1CSC[C@@H]1C(=O)OCC#N	0.003

### C16H27F2NO2 (±0.013 eV)

isomer	relative enthalpy (eV)
N[C@H]1CCC[C@@](C(=O)C[C@H](O)C2CCCC2)(C(F)F)CC1	0.000
N[C@H]1CCC[C@](C(=O)C[C@H](O)C2CCCC2)(C(F)F)CC1	0.004
N[C@H]1CCC[C@@](C(=O)C[C@@H](O)C2CCCC2)(C(F)F)CC1	0.062
N[C@H]1CCC[C@](C(=O)C[C@@H](O)C2CCCC2)(C(F)F)CC1	0.072

### C15H16N2 (±0.012 eV)

isomer	relative enthalpy (eV)
CN(C)/C=C/C=C/C=C/c1ccc(C#N)cc1	0.000
CN(C)/C=C/C=C\C=C\c1ccc(C#N)cc1	0.048
CN(C)/C=C/C=C/C=C\c1ccc(C#N)cc1	0.099
CN(C)/C=C/C=C\C=C/c1ccc(C#N)cc1	0.157

### C9H6ClFN2O2 (±0.011 eV)

isomer	relative enthalpy (eV)
CC(=O)[C@H]1c2onc(C#N)c2[C@@H](F)[C@@H]1Cl	0.000
CC(=O)[C@H]1c2onc(C#N)c2[C@H](F)[C@@H]1Cl	0.032
CC(=O)[C@H]1c2onc(C#N)c2[C@H](F)[C@H]1Cl	0.058
CC(=O)[C@H]1c2onc(C#N)c2[C@@H](F)[C@H]1Cl	0.102

### C4H9FN2O (±0.016 eV)

isomer	relative enthalpy (eV)
CCNC(=O)[C@H](N)F	0.000
CNC(=O)[C@H](N)CF	0.223

### C4H5ClF3N (±0.008 eV)

isomer	relative enthalpy (eV)
FC(F)(F)[C@H]1N[C@@H]1CCl	0.000
FC(F)(F)[C@H]1N[C@H]1CCl	0.089